Computed isomers (gas phase, 298.15 K)

C8H14O (±0.19 kcal/mol)

isomer,enthalpy above the lowest of these (kcal/mol)
CC(C)(C)/C=C\CC=O,4.1
CC(C)(C)/C=C/CC=O,0.0

C12H18N2 (±0.2 kcal/mol)

isomer,enthalpy above the lowest of these (kcal/mol)
NC[C@H]1CC[C@H](c2ccc(N)cc2)C1,0.1
NC[C@H]1CC[C@@H](c2ccc(N)cc2)C1,0.0

C13H23N5O3 (±0.9 kcal/mol)

isomer,enthalpy above the lowest of these (kcal/mol)
CCN(c1ccn[nH]1)[C@H]1C[C@@H](N(O)/C=N/O)[C@H](C(C)C)O1,49.7
CC(=O)NCOC(C)(C)CC(C)(C)c1[nH]nnc1/C=N/O,0.0

C14H19NO (±0.3 kcal/mol)

isomer,enthalpy above the lowest of these (kcal/mol)
CC(C)[C@H]1CC[C@H](c2ccc(N)cc2)C1=O,0.1
CC(C)[C@H]1CC[C@@H](c2ccc(N)cc2)C1=O,0.0